Conformers (computed, gas phase, atoms numbered as in the SMILES, hydrogens last, from a machine-learned potential, ±0.4 kJ/mol):

NC/C=N/CC=O

conformer,shape,energy above the lowest (kJ/mol)
1,H8-N1-C2-C3 58°; N1-C2-C3-N4 1°; C3-N4-C5-C6 129°; N4-C5-C6-O7 -151°,0.0
2,H8-N1-C2-C3 55°; N1-C2-C3-N4 0°; C3-N4-C5-C6 100°; N4-C5-C6-O7 -15°,3.4
3,H8-N1-C2-C3 -167°; N1-C2-C3-N4 -126°; C3-N4-C5-C6 126°; N4-C5-C6-O7 -150°,3.4
4,H8-N1-C2-C3 -173°; N1-C2-C3-N4 -126°; C3-N4-C5-C6 -99°; N4-C5-C6-O7 16°,7.0

O=C(CF)Nc1cccc(C(F)(F)F)c1

conformer,shape,energy above the lowest (kJ/mol)
1,O1-C2-C3-F4 -180°; O1-C2-N5-C6 0°; C2-N5-C6-C7 0°; C9-C10-C11-F12 -149°,0.0
2,O1-C2-C3-F4 180°; O1-C2-N5-C6 1°; C2-N5-C6-C7 179°; C9-C10-C11-F12 -109°,0.8
3,O1-C2-C3-F4 180°; O1-C2-N5-C6 -1°; C2-N5-C6-C7 -179°; C9-C10-C11-F12 -60°,1.2
4,O1-C2-C3-F4 1°; O1-C2-N5-C6 0°; C2-N5-C6-C7 -1°; C9-C10-C11-F12 150°,23.8
5,O1-C2-C3-F4 -1°; O1-C2-N5-C6 0°; C2-N5-C6-C7 180°; C9-C10-C11-F12 130°,25.6

CC(=O)Nc1cc(Br)n[nH]1

conformer,shape,energy above the lowest (kJ/mol)
1,C1-C2-N4-C5 -179°; C2-N4-C5-C6 179°; hydrogen bond N10-H···O3 2.07 Å,0.0
2,C1-C2-N4-C5 -178°; C2-N4-C5-C6 -1°,22.1
3,C1-C2-N4-C5 0°; C2-N4-C5-C6 0°,28.7
4,C1-C2-N4-C5 1°; C2-N4-C5-C6 179°,31.9

O=C(Nc1ccc2cccnc2c1)c1ccccc1

conformer,shape,energy above the lowest (kJ/mol)
1,O1-C2-N3-C4 -1°; C2-N3-C4-C5 -14°; O1-C2-C14-C15 153°,0.0
2,O1-C2-N3-C4 1°; C2-N3-C4-C5 -172°; O1-C2-C14-C15 -151°,3.0
3,O1-C2-N3-C4 159°; C2-N3-C4-C5 -32°; O1-C2-C14-C15 140°,13.7
4,O1-C2-N3-C4 -157°; C2-N3-C4-C5 -155°; O1-C2-C14-C15 -139°,15.1

O=CCCc1cccs1

conformer,shape,energy above the lowest (kJ/mol)
1,O1-C2-C3-C4 11°; C2-C3-C4-C5 75°; C3-C4-C5-C6 -88°,0.0
2,O1-C2-C3-C4 0°; C2-C3-C4-C5 179°; C3-C4-C5-C6 105°,0.4
3,O1-C2-C3-C4 -7°; C2-C3-C4-C5 -80°; C3-C4-C5-C6 -106°,1.6
4,O1-C2-C3-C4 109°; C2-C3-C4-C5 59°; C3-C4-C5-C6 -112°,5.4
5,O1-C2-C3-C4 -118°; C2-C3-C4-C5 -176°; C3-C4-C5-C6 -107°,5.8

COC(=O)CC(=O)O[C@H](C)C[N+](=O)[O-]

conformer,shape,energy above the lowest (kJ/mol)
1,C1-O2-C3-O4 3°; O2-C3-C5-C6 53°; C3-C5-C6-O7 -138°; C5-C6-O8-C9 -175°; C6-O8-C9-C10 -87°,0.0
2,C1-O2-C3-O4 0°; O2-C3-C5-C6 175°; C3-C5-C6-O7 101°; C5-C6-O8-C9 175°; C6-O8-C9-C10 -80°,2.7
3,C1-O2-C3-O4 -1°; O2-C3-C5-C6 175°; C3-C5-C6-O7 105°; C5-C6-O8-C9 177°; C6-O8-C9-C10 -160°,4.3
4,C1-O2-C3-O4 3°; O2-C3-C5-C6 74°; C3-C5-C6-O7 16°; C5-C6-O8-C9 -174°; C6-O8-C9-C10 -164°,6.7
5,C1-O2-C3-O4 0°; O2-C3-C5-C6 175°; C3-C5-C6-O7 105°; C5-C6-O8-C9 172°; C6-O8-C9-C10 -156°,8.3